Calculated proton affinities (isolated molecules, 298.15 K, from a machine-learned potential, ±2 kJ/mol)

CCOC1(CCO)CCCC2NCOC21

ion formed: atom; proton affinity (kJ/mol)
- CCOC1(CCO)CCCC2[NH2+]COC21: N; 966
- CCOC1(CCO)CCCC2NC[OH+]C21: O; 924
- CC[OH+]C1(CCO)CCCC2NCOC21: O; 906
- CCOC1(CC[OH2+])CCCC2NCOC21: O; 902

CCC(C(=O)NC)C(F)(F)F

- CCC(C(=[OH+])NC)C(F)(F)F: O; 875

COC(=O)COC(=O)CCO

- COC(=[OH+])COC(=O)CCO: O; 875
- COC(=O)COC(=[OH+])CCO: O; 871

CC(=O)Nc1cc(CO)ccc1F

- CC(=[OH+])Nc1cc(CO)ccc1F: O; 894
- CC(=O)Nc1cc(C[OH2+])ccc1F: O; 810

CCNC(=O)c1cccc(C(=O)O)c1

- CCNC(=[OH+])c1cccc(C(=O)O)c1: O; 904
- CCNC(=O)c1cccc(C(O)=[OH+])c1: O; 822

Clc1csc(Cc2ccccc2)n1

- Clc1csc(Cc2ccccc2)[nH+]1: N; 921

CCc1cccc(C(=O)NCCl)c1

- CCc1cccc(C(=[OH+])NCCl)c1: O; 888

CCNS(=O)(=O)COC

- CCNS(=O)(=[OH+])COC: O; 813
- CCNS(=O)(=O)C[OH+]C: O; 796

O=C(O)C=Cc1ccc([N+](=O)[O-])cc1

- O=[N+]([O-])c1ccc(C=CC(O)=[OH+])cc1: O; 816

[N-]=[N+]=NC(=O)Cc1ccncc1

- [N-]=[N+]=NC(=O)Cc1cc[nH+]cc1: N; 942
- [N-]=[N+]=NC(=[OH+])Cc1ccncc1: O; 819